## Conformers, computed (isolated molecules, atoms numbered as in the SMILES, hydrogens last, ±0.4 kJ/mol)

### C=C[C@H](CC)O/C=C\c1ccccc1

| conformer | shape | relative energy (kJ/mol) |
| --- | --- | --- |
| 1 | C1-C2-C3-C4 115°; C2-C3-C4-C5 174°; C2-C3-O6-C7 -80°; C3-O6-C7-C8 169°; C7-C8-C9-C10 -179° | 0.00 |
| 2 | C1-C2-C3-C4 115°; C2-C3-C4-C5 175°; C2-C3-O6-C7 -79°; C3-O6-C7-C8 174°; C7-C8-C9-C10 178° | 0.04 |
| 3 | C1-C2-C3-C4 -118°; C2-C3-C4-C5 178°; C2-C3-O6-C7 -71°; C3-O6-C7-C8 -180°; C7-C8-C9-C10 178° | 0.85 |
| 4 | C1-C2-C3-C4 -117°; C2-C3-C4-C5 178°; C2-C3-O6-C7 -69°; C3-O6-C7-C8 -172°; C7-C8-C9-C10 -4° | 0.96 |
| 5 | C1-C2-C3-C4 -119°; C2-C3-C4-C5 177°; C2-C3-O6-C7 -72°; C3-O6-C7-C8 175°; C7-C8-C9-C10 -179° | 1.02 |

### C=C[C@H](CCO)O/C=C/C#CC

| conformer | shape | relative energy (kJ/mol) |
| --- | --- | --- |
| 1 | C1-C2-C3-C4 114°; C2-C3-C4-C5 178°; C3-C4-C5-O6 76°; C4-C5-O6-H21 -49°; C2-C3-O7-C8 -75° | 0.00 |
| 2 | C1-C2-C3-C4 -119°; C2-C3-C4-C5 179°; C3-C4-C5-O6 -63°; C4-C5-O6-H21 171°; C2-C3-O7-C8 -74° | 1.40 |
| 3 | C1-C2-C3-C4 -116°; C2-C3-C4-C5 65°; C3-C4-C5-O6 61°; C4-C5-O6-H21 180°; C2-C3-O7-C8 -70° | 3.62 |
| 4 | C1-C2-C3-C4 125°; C2-C3-C4-C5 -63°; C3-C4-C5-O6 73°; C4-C5-O6-H21 -69°; C2-C3-O7-C8 -157° | 4.18 |
| 5 | C1-C2-C3-C4 -109°; C2-C3-C4-C5 178°; C3-C4-C5-O6 -175°; C4-C5-O6-H21 -174°; C2-C3-O7-C8 -77° | 5.15 |

### C=C[C@H](CCO)O/C=C\C#CC

| conformer | shape | relative energy (kJ/mol) |
| --- | --- | --- |
| 1 | C1-C2-C3-C4 -120°; C2-C3-C4-C5 -177°; C3-C4-C5-O6 78°; C4-C5-O6-H21 -56°; C2-C3-O7-C8 -69° | 0.00 |
| 2 | C1-C2-C3-C4 111°; C2-C3-C4-C5 -70°; C3-C4-C5-O6 -77°; C4-C5-O6-H21 55°; C2-C3-O7-C8 -72° | 2.56 |
| 3 | C1-C2-C3-C4 -117°; C2-C3-C4-C5 -68°; C3-C4-C5-O6 -76°; C4-C5-O6-H21 53°; C2-C3-O7-C8 -64° | 5.13 |
| 4 | C1-C2-C3-C4 -5°; C2-C3-C4-C5 176°; C3-C4-C5-O6 77°; C4-C5-O6-H21 -61°; C2-C3-O7-C8 55° | 11.86 |

### C=C[C@H](CCO)O/C=C/C=O

| conformer | shape | relative energy (kJ/mol) |
| --- | --- | --- |
| 1 | C1-C2-C3-C4 -120°; C2-C3-C4-C5 178°; C3-C4-C5-O6 -61°; C4-C5-O6-H20 174°; C2-C3-O7-C8 -74° | 0.00 |
| 2 | C1-C2-C3-C4 -110°; C2-C3-C4-C5 76°; C3-C4-C5-O6 62°; C4-C5-O6-H20 76°; C2-C3-O7-C8 -158° | 1.29 |
| 3 | C1-C2-C3-C4 -108°; C2-C3-C4-C5 -62°; C3-C4-C5-O6 -74°; C4-C5-O6-H20 48°; C2-C3-O7-C8 -76° | 3.10 |
| 4 | C1-C2-C3-C4 115°; C2-C3-C4-C5 172°; C3-C4-C5-O6 -60°; C4-C5-O6-H20 -74°; C2-C3-O7-C8 -81° | 3.22 |
| 5 | C1-C2-C3-C4 -113°; C2-C3-C4-C5 177°; C3-C4-C5-O6 -180°; C4-C5-O6-H20 65°; C2-C3-O7-C8 -77° | 4.81 |

### C=C[C@H](CCO)O/C=C\C=O

| conformer | shape | relative energy (kJ/mol) |
| --- | --- | --- |
| 1 | C1-C2-C3-C4 115°; C2-C3-C4-C5 175°; C3-C4-C5-O6 -61°; C4-C5-O6-H20 175°; C2-C3-O7-C8 -80° | 0.00 |
| 2 | C1-C2-C3-C4 -119°; C2-C3-C4-C5 179°; C3-C4-C5-O6 -61°; C4-C5-O6-H20 175°; C2-C3-O7-C8 -73° | 0.57 |
| 3 | C1-C2-C3-C4 -118°; C2-C3-C4-C5 177°; C3-C4-C5-O6 -61°; C4-C5-O6-H20 175°; C2-C3-O7-C8 -74° | 0.66 |
| 4 | C1-C2-C3-C4 -116°; C2-C3-C4-C5 64°; C3-C4-C5-O6 60°; C4-C5-O6-H20 179°; C2-C3-O7-C8 -69° | 2.82 |

### C=C[C@H](CCO)O/C=C\CC

| conformer | shape | relative energy (kJ/mol) |
| --- | --- | --- |
| 1 | C1-C2-C3-C4 113°; C2-C3-C4-C5 178°; C3-C4-C5-O6 75°; C4-C5-O6-H20 -48°; C2-C3-O7-C8 -75° | 0.00 |
| 2 | C1-C2-C3-C4 -112°; C2-C3-C4-C5 -62°; C3-C4-C5-O6 -71°; C4-C5-O6-H20 45°; C2-C3-O7-C8 -67° | 3.91 |
| 3 | C1-C2-C3-C4 -115°; C2-C3-C4-C5 -169°; C3-C4-C5-O6 -50°; C4-C5-O6-H20 77°; C2-C3-O7-C8 -71° | 4.80 |
| 4 | C1-C2-C3-C4 -119°; C2-C3-C4-C5 179°; C3-C4-C5-O6 -175°; C4-C5-O6-H20 -173°; C2-C3-O7-C8 -70° | 8.65 |
| 5 | C1-C2-C3-C4 -9°; C2-C3-C4-C5 178°; C3-C4-C5-O6 -63°; C4-C5-O6-H20 174°; C2-C3-O7-C8 -80° | 10.19 |